**Reaction thermochemistry (computed, gas phase, 298.15 K, machine-learned potential, ±3 kJ/mol)**

reaction	heat of reaction (kJ/mol)
C=CC=CC=CNC(C)=O + C (methane) = C=C (ethylene) + CC=CC=CNC(C)=O	39.6
C=CC=CC=CO + [H][H] (hydrogen) = CCC=CC=CO	-105.8
C=CC=CC=COC + BrBr (bromine) = COC=CC=CC(Br)CBr	-94.9